# Enthalpies of homolysis (calculated, gas phase, 298.15 K, some bonds left out, from a machine-learned potential, ±0.6 kcal/mol)

## O=C(O)CC(O)=Cc1ccccc1

bond: radicals formed, enthalpy of homolysis (kcal/mol)
C-C: [CH]=C(O)CC(=O)O + [c]1ccccc1, 120.3
C-H: O=C(O)CC(O)=Cc1cc[c]cc1 + [H], 112.9
C-H: O=C(O)CC(O)=Cc1c[c]ccc1 + [H], 112.3
C-O: O=C(O)C[C]=Cc1ccccc1 + [OH], 111.8
C-H: O=C(O)CC(O)=Cc1[c]cccc1 + [H], 110.8
C-O: O=[C]CC(O)=Cc1ccccc1 + [OH], 110.7
C-H: O=C(O)CC(O)=[C]c1ccccc1 + [H], 107.9
C-C: [CH2]C(=O)O + O[C]=Cc1ccccc1, 99.1
O-H: [O]C(=Cc1ccccc1)CC(=O)O + [H], 78.8
C-C: O=[C]O + [CH2]C(O)=Cc1ccccc1, 76.9
C-H: O=C(O)[CH]C(O)=Cc1ccccc1 + [H], 73.1

## O=C(O)CC=C(O)CC1CCC1

C-H: O=C(O)C[C]=C(O)CC1CCC1 + [H], 112.3
C-O: O=C(O)CC=[C]CC1CCC1 + [OH], 112.1
C-O: O=[C]CC=C(O)CC1CCC1 + [OH], 110.7
C-C: O=C(O)CC=[C]O + [CH2]C1CCC1, 102.0
C-C: [CH2]C(=O)O + [CH]=C(O)CC1CCC1, 101.1
C-H: O=C(O)CC=C(O)CC1[CH]CC1 + [H], 100.3
C-H: O=C(O)CC=C(O)CC1C[CH]C1 + [H], 100.0
C-H: O=C(O)CC=C(O)C[C]1CCC1 + [H], 99.3
C-H: O=C(O)CC=C(O)[CH]C1CCC1 + [H], 87.0
O-H: [O]C(=CCC(=O)O)CC1CCC1 + [H], 84.8
C-C: O=[C]O + [CH2]C=C(O)CC1CCC1, 79.6
C-C: [CH2]C(O)=CCC(=O)O + [CH]1CCC1, 78.7
C-H: O=C(O)[CH]C=C(O)CC1CCC1 + [H], 75.3

## O=C(O)CCC(O)=CCc1ccccc1

C-H: O=C(O)CCC(O)=CCc1cc[c]cc1 + [H], 111.6
C-H: O=C(O)CCC(O)=CCc1[c]cccc1 + [H], 111.2
C-H: O=C(O)CCC(O)=CCc1c[c]ccc1 + [H], 110.9
C-H: O=C(O)CCC(O)=[C]Cc1ccccc1 + [H], 110.7
C-O: O=C(O)CC[C]=CCc1ccccc1 + [OH], 109.9
C-O: O=[C]CCC(O)=CCc1ccccc1 + [OH], 109.3
O-H: [O]C(=O)CCC(O)=CCc1ccccc1 + [H], 108.9
C-C: [CH2]CC(=O)O + O[C]=CCc1ccccc1, 103.3
C-H: O=C(O)[CH]CC(O)=CCc1ccccc1 + [H], 94.8
C-C: O=[C]O + [CH2]CC(O)=CCc1ccccc1, 94.3
C-C: [CH]=C(O)CCC(=O)O + [CH2]c1ccccc1, 91.3
C-H: O=C(O)C[CH]C(O)=CCc1ccccc1 + [H], 89.0
C-C: [CH2]C=C(O)CCC(=O)O + [c]1ccccc1, 85.6
O-H: [O]C(=CCc1ccccc1)CCC(=O)O + [H], 80.7
C-H: O=C(O)CCC(O)=C[CH]c1ccccc1 + [H], 80.7
C-C: [CH2]C(=O)O + [CH2]C(O)=CCc1ccccc1, 74.2

## O=CC=C(O)CC(=O)O

C-O: O=CC=[C]CC(=O)O + [OH], 119.0
C-H: O=C[C]=C(O)CC(=O)O + [H], 117.2
O-H: [O]C(=O)CC(O)=CC=O + [H], 110.2
C-O: O=[C]CC(O)=CC=O + [OH], 108.9
C-C: [CH]=O + [CH]=C(O)CC(=O)O, 108.0
C-H: O=[C]C=C(O)CC(=O)O + [H], 93.7
O-H: [O]C(=CC=O)CC(=O)O + [H], 92.7
C-H: O=CC=C(O)[CH]C(=O)O + [H], 85.6
C-C: [CH2]C(O)=CC=O + O=[C]O, 78.4